Bond strengths (calculated, gas phase, 298.15 K, machine-learned potential, ±0.02 eV):

**CC#Cc1ccc(N)cc1**

bond: radicals formed; bond dissociation enthalpy (eV)
- C-C: [CH3] + [C]#Cc1ccc(N)cc1; 5.144
- C-C: [C]#CC + Nc1cc[c]cc1; 6.099
- C-N: CC#Cc1cc[c]cc1 + [NH2]; 4.532
- C-H: [CH2]C#Cc1ccc(N)cc1 + [H]; 3.801
- C-H: CC#Cc1[c]cc(N)cc1 + [H]; 4.923
- C-H: CC#Cc1c[c]c(N)cc1 + [H]; 4.910
- N-H: CC#Cc1ccc([NH])cc1 + [H]; 3.878

**C=CCC=CC(=O)CCc1ccccc1**

- C-C: [CH]=C + [CH2]C=CC(=O)CCc1ccccc1; 3.638
- C-C: [CH2]C=C + [CH]=CC(=O)CCc1ccccc1; 3.795
- C-C: [CH]=CCC=C + O=[C]CCc1ccccc1; 4.227
- C-C: C=CCC=C[C]=O + [CH2]Cc1ccccc1; 3.677
- C-C: [CH2]C(=O)C=CCC=C + [CH2]c1ccccc1; 3.184
- C-C: [CH2]CC(=O)C=CCC=C + [c]1ccccc1; 4.485
- C-H: [CH]=CCC=CC(=O)CCc1ccccc1 + [H]; 4.825
- C-H: C=[C]CC=CC(=O)CCc1ccccc1 + [H]; 4.688
- C-H: C=C[CH]C=CC(=O)CCc1ccccc1 + [H]; 3.203
- C-H: C=CC[C]=CC(=O)CCc1ccccc1 + [H]; 4.651
- C-H: C=CCC=[C]C(=O)CCc1ccccc1 + [H]; 4.734
- C-H: C=CCC=CC(=O)[CH]Cc1ccccc1 + [H]; 4.027
- C-H: C=CCC=CC(=O)C[CH]c1ccccc1 + [H]; 3.864
- C-H: C=CCC=CC(=O)CCc1[c]cccc1 + [H]; 4.899
- C-H: C=CCC=CC(=O)CCc1c[c]ccc1 + [H]; 4.884
- C-H: C=CCC=CC(=O)CCc1cc[c]cc1 + [H]; 4.895

**C=CCC(C#N)S(C)(=O)=O**

- C-C: [CH]=C + [CH2]C(C#N)S(C)(=O)=O; 4.376
- C-C: [CH2]C=C + CS(=O)(=O)[CH]C#N; 3.101
- C-C: C=CC[CH]S(C)(=O)=O + [C]#N; 5.017
- C-S: C=CC[CH]C#N + C[S](=O)=O; 2.598
- C-S: C=CCC(C#N)[S](=O)=O + [CH3]; 3.180
- C-H: [CH]=CCC(C#N)S(C)(=O)=O + [H]; 4.860
- C-H: C=[C]CC(C#N)S(C)(=O)=O + [H]; 4.737
- C-H: C=C[CH]C(C#N)S(C)(=O)=O + [H]; 3.773
- C-H: C=CC[C](C#N)S(C)(=O)=O + [H]; 4.020
- C-H: [CH2]S(=O)(=O)C(C#N)CC=C + [H]; 4.542